**Calculated tautomers (gas phase, 298.15 K, machine-learned potential, ±0.6 kcal/mol)**

| tautomer A | tautomer B | ΔH (A to B) (kcal/mol) | ΔG (A to B) (kcal/mol) |
| --- | --- | --- | --- |
| C=C(O)N=c1cc(C2CC2)cc([N+](=O)[O-])[nH]1 | CC(=O)Nc1cc(C2CC2)cc([N+](=O)[O-])n1 | -36.4 | -37.2 |
| C=C(O)Nc1cc(C2CC2)cc([N+](=O)[O-])n1 | CC(=O)Nc1cc(C2CC2)cc([N+](=O)[O-])n1 | -22.1 | -23.1 |
| CC(O)=Nc1cc(C2CC2)cc([N+](=O)[O-])n1 | CC(=O)Nc1cc(C2CC2)cc([N+](=O)[O-])n1 | -6.2 | -7.1 |
| C=C(O)NC1=CC(=C2CC2)C=C([N+](=O)[O-])N1 | CC(=O)Nc1cc(C2CC2)cc([N+](=O)[O-])n1 | -58.3 | -57.8 |
| C=C(O)N=c1cc(F)[nH]c(Br)c1 | CC(=O)Nc1cc(F)nc(Br)c1 | -42.0 | -42.4 |
| CC(O)=Nc1cc(F)nc(Br)c1 | CC(=O)Nc1cc(F)nc(Br)c1 | -11.2 | -11.6 |
| CC(=O)N=c1cc(F)[nH]c(Br)c1 | CC(=O)Nc1cc(F)nc(Br)c1 | -24.7 | -24.6 |
| C=C(O)Nc1cc(F)nc(Br)c1 | CC(=O)Nc1cc(F)nc(Br)c1 | -23.1 | -23.8 |
| CC(=O)Nc1cc(C2CC2)[nH]c(=N)c1 | CC(=O)Nc1cc(N)nc(C2CC2)c1 | -16.0 | -15.9 |
| CC(O)=NC1=CC(=C2CC2)NC(N)=C1 | CC(=O)Nc1cc(N)nc(C2CC2)c1 | -49.0 | -48.3 |
| CC(O)=NC1=CC(=C2CC2)NC(=N)C1 | CC(=O)Nc1cc(N)nc(C2CC2)c1 | -46.3 | -45.6 |
| CC(=O)NC1=CC(=C2CC2)NC(=N)C1 | CC(=O)Nc1cc(N)nc(C2CC2)c1 | -36.9 | -35.5 |
| CC(=O)NC1=NC(C(=O)O)=CC(=O)C1 | CC(=O)Nc1cc(O)cc(C(=O)O)n1 | -18.4 | -17.8 |
| CC(=O)N=c1cc(O)cc(C(=O)O)[nH]1 | CC(=O)Nc1cc(O)cc(C(=O)O)n1 | -10.7 | -10.9 |
| CC(O)=Nc1cc(O)cc(C(=O)O)n1 | CC(=O)Nc1cc(O)cc(C(=O)O)n1 | -8.0 | -8.6 |
| C=C(O)Nc1cc(O)cc(C(=O)O)n1 | CC(=O)Nc1cc(O)cc(C(=O)O)n1 | -23.6 | -24.2 |
| CC(O)=Nc1cc(O)cc(CO)n1 | CC(=O)Nc1cc(O)cc(CO)n1 | -8.3 | -8.9 |
| CC(=O)NC1=CC(=O)CC(CO)=N1 | CC(=O)Nc1cc(O)cc(CO)n1 | -17.4 | -16.7 |
| CC(=O)N=C1CC(=O)C=C(CO)N1 | CC(=O)Nc1cc(O)cc(CO)n1 | -17.3 | -17.2 |
| C=C(O)Nc1cc(O)cc(CO)n1 | CC(=O)Nc1cc(O)cc(CO)n1 | -23.0 | -23.6 |
| CC(=O)Nc1cc(Br)[nH]c(=O)c1 | CC(=O)Nc1cc(O)nc(Br)c1 | -2.9 | -2.7 |
| CC(O)=Nc1cc(Br)[nH]c(=O)c1 | CC(=O)Nc1cc(O)nc(Br)c1 | -13.2 | -13.6 |
| C=C(O)N=c1cc(O)[nH]c(Br)c1 | CC(=O)Nc1cc(O)nc(Br)c1 | -42.8 | -43.1 |
| CC(=O)N=C1C=C(Br)N=C(O)C1 | CC(=O)Nc1cc(O)nc(Br)c1 | -27.7 | -27.4 |